Electron affinities of radicals, computed (gas phase, 298.15 K, machine-learned potential, ±3 kJ/mol):

| radical | anion | electron affinity (kJ/mol) |
| --- | --- | --- |
| CCN([NH])c1cnco1 | CCN([NH-])c1cnco1 | 80.8 |
| CCN([NH])c1ncno1 | CCN([NH-])c1ncno1 | 116.4 |
| CCN(CC#C[Si](C)(C)C)C1C(CCO)CCC[N]C1P(C)C | CCN(CC#C[Si](C)(C)C)C1C(CCO)CCC[N-]C1P(C)C | 140.1 |
| CCN(CC(CC=N[O])C(C)(C)C)c1ccccc1 | CCN(CC(CC=N[O-])C(C)(C)C)c1ccccc1 | 190.1 |
| CCN([O])c1ccnc(Cl)n1 | CCN([O-])c1ccnc(Cl)n1 | 202.7 |
| CCN(CC#C[Si](C)(C)C)C1C(CC[O])CCCNC1P(C)C | CCN(CC#C[Si](C)(C)C)C1C(CC[O-])CCCNC1P(C)C | 219.0 |
| CCN(C[N]c1ncn[nH]1)COC(C)=O | CCN(C[N-]c1ncn[nH]1)COC(C)=O | 236.3 |
| [CH2]C(=O)OCN(CC)CNc1ncn[nH]1 | [CH2-]C(=O)OCN(CC)CNc1ncn[nH]1 | 250.3 |
| CCN(CNC1=NC=N[N]1)COC(C)=O | CCN(CNc1ncn[n-]1)COC(C)=O | 259.5 |